**Calculated bond dissociation enthalpies (gas phase, 298.15 K, from a machine-learned potential, ±0.02 eV)**

CC#CC(=O)C=O

bond: radicals formed, bond dissociation enthalpy (eV)
C-C: [CH3] + [C]#CC(=O)C=O, 5.550
C-C: [C]#CC + O=[C]C=O, 4.957
C-C: CC#C[C]=O + [CH]=O, 3.045
C-H: [CH2]C#CC(=O)C=O + [H], 3.905
C-H: CC#CC(=O)[C]=O + [H], 3.822

CC(=O)C(=O)C(=O)C1CO1

C-C: [CH3] + O=[C]C(=O)C(=O)C1CO1, 3.394
C-C: C[C]=O + O=[C]C(=O)C1CO1, 3.000
C-C: CC(=O)[C]=O + O=[C]C1CO1, 3.061
C-C: CC(=O)C(=O)[C]=O + [CH]1CO1, 3.440
C-H: [CH2]C(=O)C(=O)C(=O)C1CO1 + [H], 4.167
C-H: CC(=O)C(=O)C(=O)[C]1CO1 + [H], 4.175
C-H: CC(=O)C(=O)C(=O)C1[CH]O1 + [H], 4.559

CC(=O)C(=O)C(=O)Cc1ccccc1

C-C: [CH3] + O=[C]C(=O)C(=O)Cc1ccccc1, 3.311
C-C: C[C]=O + O=[C]C(=O)Cc1ccccc1, 2.995
C-C: CC(=O)[C]=O + O=[C]Cc1ccccc1, 3.043
C-C: CC(=O)C(=O)[C]=O + [CH2]c1ccccc1, 2.744
C-C: [CH2]C(=O)C(=O)C(C)=O + [c]1ccccc1, 4.177
C-H: [CH2]C(=O)C(=O)C(=O)Cc1ccccc1 + [H], 4.135
C-H: CC(=O)C(=O)C(=O)[CH]c1ccccc1 + [H], 3.574
C-H: CC(=O)C(=O)C(=O)Cc1[c]cccc1 + [H], 4.908
C-H: CC(=O)C(=O)C(=O)Cc1c[c]ccc1 + [H], 4.892
C-H: CC(=O)C(=O)C(=O)Cc1cc[c]cc1 + [H], 4.899

CC(=O)C(=O)C(=O)F

C-C: [CH3] + O=[C]C(=O)C(=O)F, 3.376
C-C: C[C]=O + O=[C]C(=O)F, 3.085
C-C: CC(=O)[C]=O + O=[C]F, 3.291
C-F: CC(=O)C(=O)[C]=O + [F], 4.631
C-H: [CH2]C(=O)C(=O)C(=O)F + [H], 4.129